Bonds broken and formed, calculated (gas phase, 298.15 K, bond dissociation enthalpies in kcal/mol, ±0.6 kcal/mol)

CN(C)COC(=O)C=CC=O + chloromethane, CCl -> methane, C + CN(CCl)COC(=O)C=CC=O; broken H-C in CN(C)COC(=O)C=CC=O 94.2, C-Cl in chloromethane, CCl 83.6; formed H-C in methane, C 104.7, C-Cl in CN(CCl)COC(=O)C=CC=O 78.9; ΔH 177.8 - 183.6 = -5.8 kcal/mol

CN(C)COC(=O)C=CP(C)C + ammonia, N -> CP(C)C=CN + CN(C)COC=O; broken C-C in CN(C)COC(=O)C=CP(C)C 102.3, N-H in ammonia, N 107.2; formed C-N in CP(C)C=CN 103.2, C-H in CN(C)COC=O 96.9; ΔH 209.5 - 200.1 = 9.4 kcal/mol

COC(=O)C=CC(=O)OC + ammonia, N -> methylamine, CN + COC(=O)C=CC(=O)O; broken C-O in COC(=O)C=CC(=O)OC 88.9, N-H in ammonia, N 107.2; formed C-N in methylamine, CN 84.2, O-H in COC(=O)C=CC(=O)O 110.4; ΔH 196.1 - 194.6 = 1.5 kcal/mol